# Effects of one substituent (calculated, isolated molecules, 298.15 K, from a machine-learned potential, ±2 kJ/mol)

## Bond dissociation enthalpy

substituent: molecule, product, bond dissociation enthalpy (kJ/mol)
methyl: CCC=C=CCF, [CH2]C + [CH]=C=CCF, 333
H: CC=C=CCF, [CH3] + [CH]=C=CCF, 336
2-hydroxyethyl: OCCCC=C=CCF, [CH2]CCO + [CH]=C=CCF, 337
aminomethyl: NCCC=C=CCF, [CH2]CN + [CH]=C=CCF, 337
2-oxopropyl: CC(=O)CCC=C=CCF, [CH2]CC(C)=O + [CH]=C=CCF, 344

## Deprotonation enthalpy

substituent: molecule, product, deprotonation enthalpy (kJ/mol)
4-(trifluoromethyl)phenyl: O=C(NCF)Nc1ccc(C(F)(F)F)cc1, O=C([N-]CF)Nc1ccc(C(F)(F)F)cc1, 1412
hydroxymethyl: O=C(NCO)NCF, O=C([N-]CF)NCO, 1454
benzyl: O=C(NCF)NCc1ccccc1, O=C([N-]CF)NCc1ccccc1, 1468
H: NC(=O)NCF, NC(=O)[N-]CF, 1479
ethyl: CCNC(=O)NCF, CCNC(=O)[N-]CF, 1480